A relaxed molecule, calculated positions (Å). Atoms in the order of the SMILES, hydrogens last

**C[Si](C)(C)/C=C/C=C/C=C/CO**

Angles: C1–Si2–C3 110°, C1–Si2–C4 110°, C1–Si2–C5 108°, C3–Si2–C4 109°, C3–Si2–C5 110°, C4–Si2–C5 109°, Si2–C5–C6 124°, C5–C6–C7 124°, C6–C7–C8 124°, C7–C8–C9 123°, C8–C9–C10 124°, C9–C10–C11 123°, C10–C11–O12 112°

atom	x (Å)	y (Å)	z (Å)
C1	-1.567	-2.902	-3.291
Si2	-1.761	-2.170	-1.585
C3	-1.739	-3.522	-0.296
C4	-3.373	-1.234	-1.464
C5	-0.339	-0.998	-1.284
C6	-0.167	-0.302	-0.142
C7	0.928	0.614	0.099
C8	1.089	1.307	1.244
C9	2.185	2.223	1.474
C10	2.362	2.917	2.608
C11	3.492	3.868	2.822
O12	3.032	5.191	3.080
H13	-1.568	-2.122	-4.054
H14	-0.629	-3.454	-3.377
H15	-2.381	-3.591	-3.519
H16	-0.805	-4.084	-0.331
H17	-2.562	-4.222	-0.449
H18	-1.838	-3.105	0.707
H19	-4.224	-1.897	-1.628
H20	-3.420	-0.434	-2.204
H21	-3.488	-0.781	-0.478
H22	0.411	-0.847	-2.059
H23	-0.882	-0.409	0.672
H24	1.652	0.735	-0.702
H25	0.366	1.185	2.044
H26	2.904	2.339	0.668
H27	1.647	2.818	3.420
H28	4.069	3.592	3.704
H29	4.163	3.848	1.959
H30	2.451	5.439	2.358